Calculated proton affinities (isolated molecules, 298.15 K, from a machine-learned potential, ±0.5 kcal/mol)

CSC(N)C(=O)NCC(C)(C)C

ion formed: atom; proton affinity (kcal/mol)
- CSC(N)C(=[OH+])NCC(C)(C)C: O; 223.9
- CSC([NH3+])C(=O)NCC(C)(C)C: N; 222.9
- C[SH+]C(N)C(=O)NCC(C)(C)C: S; 208.1

CSC(N)C(=O)NCC(N)=O

- CSC([NH3+])C(=O)NCC(N)=O: N; 224.5
- CSC(N)C(=[OH+])NCC(N)=O: O; 223.3
- C[SH+]C(N)C(=O)NCC(N)=O: S; 212.3

CSC(N)C(=O)NCC=O

- CSC([NH3+])C(=O)NCC=O: N; 221.7
- CSC(N)C(=[OH+])NCC=O: O; 218.7

CSC(N)C(=O)NCCN

- CSC(N)C(=O)NCC[NH3+]: N; 234.3
- CSC(N)C(=[OH+])NCCN: O; 228.9
- CSC([NH3+])C(=O)NCCN: N; 227.9
- C[SH+]C(N)C(=O)NCCN: S; 206.2